# Enthalpies of isomers, computed (isolated molecules, 298.15 K)

## C6H8ClNO2 (±0.8 kJ/mol)

| isomer | ΔH relative to the lowest isomer listed (kJ/mol) |
| --- | --- |
| C=C[C@@H](Cl)O/C=C\C(N)=O | 5 |
| C=C[C@@H](Cl)O/C=C/C(N)=O | 0 |

## C7H13NO4S (±1 kJ/mol)

| isomer | ΔH relative to the lowest isomer listed (kJ/mol) |
| --- | --- |
| COC(=O)[C@@H]1CCC[C@@H]1S(N)(=O)=O | 7 |
| COC(=O)[C@@H]1CCC[C@H]1S(N)(=O)=O | 0 |

## C10H19O2P (±1 kJ/mol)

| isomer | ΔH relative to the lowest isomer listed (kJ/mol) |
| --- | --- |
| COC(=O)[C@H]1CC[C@@H](P(C)C)CC1 | 6 |
| COC(=O)[C@H]1CC[C@H](P(C)C)CC1 | 0 |

## C5H6F2 (±0.7 kJ/mol)

| isomer | ΔH relative to the lowest isomer listed (kJ/mol) |
| --- | --- |
| F/C=C/C=C\CF | 8 |
| F/C=C\C=C/CF | 7 |
| F/C=C/C=C/CF | 1 |
| F/C=C\C=C\CF | 0 |

## C10H17N (±2 kJ/mol)

| isomer | ΔH relative to the lowest isomer listed (kJ/mol) |
| --- | --- |
| C#CC/C(CC(C)(C)C)=N\C | 35 |
| CC#C/C(CC(C)(C)C)=N\C | 3 |
| C=C(C)/C(CC1CCC1)=N/C | 0 |

## C6H10N2O3 (±0.9 kJ/mol)

| isomer | ΔH relative to the lowest isomer listed (kJ/mol) |
| --- | --- |
| CC(=O)NC/C=N\CC(=O)O | 13 |
| CC(=O)NC/C=N/CC(=O)O | 0 |